Calculated conformers (isolated molecules, atoms numbered as in the SMILES, hydrogens last, from a machine-learned potential, ±0.1 kcal/mol):

CC(=O)C[C@H]1C(=O)OC[C@H]1CCO:

conformer	shape	energy above the lowest (kcal/mol)
1	C1-C2-C4-C5 -170°; C2-C4-C5-C6 173°; C9-C10-C11-C12 -166°; C10-C11-C12-O13 52°; C11-C12-O13-H27 -84°; hydrogen bond O13-H···O3 2.08 Å	0.00
2	C1-C2-C4-C5 179°; C2-C4-C5-C6 172°; C9-C10-C11-C12 47°; C10-C11-C12-O13 70°; C11-C12-O13-H27 -151°	0.32
3	C1-C2-C4-C5 -178°; C2-C4-C5-C6 175°; C9-C10-C11-C12 -83°; C10-C11-C12-O13 62°; C11-C12-O13-H27 -180°	1.00
4	C1-C2-C4-C5 174°; C2-C4-C5-C6 171°; C9-C10-C11-C12 -66°; C10-C11-C12-O13 -57°; C11-C12-O13-H27 -177°	1.08
5	C1-C2-C4-C5 176°; C2-C4-C5-C6 174°; C9-C10-C11-C12 -73°; C10-C11-C12-O13 -177°; C11-C12-O13-H27 -66°	1.64

CC(=O)C[C@H]1C(=O)OC[C@@H]1CCO:

conformer	shape	energy above the lowest (kcal/mol)
1	C1-C2-C4-C5 104°; C2-C4-C5-C6 -69°; C9-C10-C11-C12 173°; C10-C11-C12-O13 -59°; C11-C12-O13-H27 79°; hydrogen bond O13-H···O3 1.92 Å	0.00
2	C1-C2-C4-C5 180°; C2-C4-C5-C6 173°; C9-C10-C11-C12 180°; C10-C11-C12-O13 -58°; C11-C12-O13-H27 87°; hydrogen bond O13-H···O3 1.99 Å	0.17
3	C1-C2-C4-C5 -179°; C2-C4-C5-C6 171°; C9-C10-C11-C12 166°; C10-C11-C12-O13 65°; C11-C12-O13-H27 -80°; hydrogen bond O13-H···O3 1.93 Å	0.99
4	C1-C2-C4-C5 170°; C2-C4-C5-C6 150°; C9-C10-C11-C12 147°; C10-C11-C12-O13 62°; C11-C12-O13-H27 61°; hydrogen bond O13-H···O3 2.25 Å	1.17
5	C1-C2-C4-C5 107°; C2-C4-C5-C6 -66°; C9-C10-C11-C12 68°; C10-C11-C12-O13 -66°; C11-C12-O13-H27 -180°	2.25

CC(=O)C[C@H]1C(=O)OC[C@H]1NC(C)=O:

conformer	shape	energy above the lowest (kcal/mol)
1	C1-C2-C4-C5 132°; C2-C4-C5-C6 -36°; C9-C10-N11-C12 -76°; C10-N11-C12-C13 180°; hydrogen bond N11-H···O3 1.85 Å	0.00
2	C1-C2-C4-C5 161°; C2-C4-C5-C6 164°; C9-C10-N11-C12 -161°; C10-N11-C12-C13 177°	0.52
3	C1-C2-C4-C5 -162°; C2-C4-C5-C6 161°; C9-C10-N11-C12 -57°; C10-N11-C12-C13 -169°; hydrogen bond N11-H···O3 1.99 Å	2.01
4	C1-C2-C4-C5 172°; C2-C4-C5-C6 170°; C9-C10-N11-C12 -79°; C10-N11-C12-C13 177°	2.79
5	C1-C2-C4-C5 173°; C2-C4-C5-C6 169°; C9-C10-N11-C12 -74°; C10-N11-C12-C13 173°	2.81

CC(=O)C[C@H]1C(=O)OC[C@@H]1NC(C)=O:

conformer	shape	energy above the lowest (kcal/mol)
1	C1-C2-C4-C5 -174°; C2-C4-C5-C6 162°; C9-C10-N11-C12 64°; C10-N11-C12-C13 173°; hydrogen bond N11-H···O3 2.03 Å	0.00
2	C1-C2-C4-C5 177°; C2-C4-C5-C6 -60°; C9-C10-N11-C12 174°; C10-N11-C12-C13 -178°	2.66
3	C1-C2-C4-C5 -87°; C2-C4-C5-C6 -178°; C9-C10-N11-C12 -66°; C10-N11-C12-C13 -171°	3.42
4	C1-C2-C4-C5 113°; C2-C4-C5-C6 -60°; C9-C10-N11-C12 -62°; C10-N11-C12-C13 -177°	3.71

CC(=O)C[C@H]1C(=O)OC[C@@H]1P(C)C:

conformer	shape	energy above the lowest (kcal/mol)
1	C1-C2-C4-C5 175°; C2-C4-C5-C6 -57°; C9-C10-P11-C12 66°	0.00
2	C1-C2-C4-C5 -134°; C2-C4-C5-C6 75°; C9-C10-P11-C12 70°	0.51
3	C1-C2-C4-C5 -138°; C2-C4-C5-C6 76°; C9-C10-P11-C12 -53°	0.57
4	C1-C2-C4-C5 176°; C2-C4-C5-C6 -59°; C9-C10-P11-C12 -69°	0.81
5	C1-C2-C4-C5 -178°; C2-C4-C5-C6 172°; C9-C10-P11-C12 173°	1.00

CC(=O)C[C@H]1C(=O)OC[C@H]1c1ccc(F)cc1:

conformer	shape	energy above the lowest (kcal/mol)
1	C1-C2-C4-C5 170°; C2-C4-C5-C6 176°; C9-C10-C11-C12 -145°	0.00
2	C1-C2-C4-C5 173°; C2-C4-C5-C6 174°; C9-C10-C11-C12 36°	0.01
3	C1-C2-C4-C5 -135°; C2-C4-C5-C6 73°; C9-C10-C11-C12 -144°	2.32